**Reaction enthalpies from bond strengths (calculated, gas phase, 298.15 K, bond dissociation enthalpies in kJ/mol, ±3 kJ/mol)**

O=[N+]([O-])c1ccc(C(CO)OP(=O)(O)O)cc1 + chlorine (ClCl) -> O=[N+]([O-])c1ccc(C(OP(=O)(O)O)C(O)Cl)cc1 + hydrogen chloride (Cl)
Broken: C-H in O=[N+]([O-])c1ccc(C(CO)OP(=O)(O)O)cc1 396.4, Cl-Cl in chlorine (ClCl) 242.0
Formed: C-Cl in O=[N+]([O-])c1ccc(C(OP(=O)(O)O)C(O)Cl)cc1 335.2, H-Cl in hydrogen chloride (Cl) 431.1
ΔH = 638.4 - 766.3 = -127.9 kJ/mol